# Enthalpies of homolysis of COc1nc2ccc(N)cc2[nH]1, computed (isolated molecules, 298.15 K, from a machine-learned potential, ±2 kJ/mol)

bond: radicals formed; enthalpy of homolysis (kJ/mol)
- C-O: [CH3] (methyl radical) + Nc1ccc2nc([O])[nH]c2c1; 223.0
- N-H: COC1=Nc2ccc(N)cc2[N]1 + [H] (hydrogen atom); 360.8
- N-H: COc1nc2ccc([NH])cc2[nH]1 + [H] (hydrogen atom); 365.4
- C-H: [CH2]Oc1nc2ccc(N)cc2[nH]1 + [H] (hydrogen atom); 416.1
- C-N: COc1nc2cc[c]cc2[nH]1 + [NH2] (amino radical); 430.4
- C-O: C[O] (methoxy radical) + Nc1ccc2n[c][nH]c2c1; 464.6
- C-H: COc1nc2c[c]c(N)cc2[nH]1 + [H] (hydrogen atom); 475.0
- C-H: COc1nc2ccc(N)[c]c2[nH]1 + [H] (hydrogen atom); 477.9
- C-H: COc1nc2[c]cc(N)cc2[nH]1 + [H] (hydrogen atom); 478.1